## Calculated reaction thermochemistry (isolated molecules, 298.15 K, ±0.5 to 1.1 kcal/mol)

reaction: ΔH (kcal/mol) | Gibbs energy of reaction (kcal/mol) | log10 K
COc1ccnc(C)n1 + ClCl → Cc1nccc(OCCl)n1 + Cl: -28.8 | -28.3 | 20.8
C=CC(OCC=Cc1ccncc1)C(C)(C)C + Br → CC(C)(C)C(CCBr)OCC=Cc1ccncc1: -15.5 | -3.7 | 2.7
CC#CCCC(Cl)c1cccs1 + C → C#CC + CCCC(Cl)c1cccs1: 6.7 | 5.9 | -4.3
C1=CC(C2CCC2)CCC1 + O → OC1CCCC(C2CCC2)C1: -11.1 | 0.4 | -0.3
CC(F)c1cccs1 + ClCl → CC(F)c1ccc(Cl)s1 + Cl: -25.3 | -24.9 | 18.3
OCC(O)(O)CF + C → CCF + OCC(O)O: 5.0 | 2.7 | -2.0
CC(=O)CC=C=Cc1ccncc1 + CN → CN=C(C)CC=C=Cc1ccncc1 + O: -0.7 | 0.7 | -0.5
COCSCCN + OO → COCS(=O)CCN + O: -48.7 | -48.0 | 35.2
CCN1CCC(OC)CC1 + ClCl → COC1CCN(CCCl)CC1 + Cl: -28.2 | -27.8 | 20.4
C=CC=CC + C=CC=C → CC=CC1CC=CCC1: -35.5 | -21.2 | 15.6
C=CNC(NO)Sc1cc(NC(=O)C(N)C#N)c(C)nn1 + ClCl → C=CNC(NO)Sc1cc(NC(=O)C(N)C#N)c(CCl)nn1 + Cl: -26.1 | -24.7 | 18.1
CC(=O)c1cc2cccc(C3CC3)c2[nH]1 + O[N+](=O)[O-] → CC(=O)c1cc2cc([N+](=O)[O-])cc(C3CC3)c2[nH]1 + O: -32.0 | -30.6 | 22.4